Conformers (calculated, isolated molecules, atoms numbered as in the SMILES, hydrogens last, from a machine-learned potential, ±0.1 kcal/mol)

COCOC(=O)n1cc(NS(=O)(=O)[C@H]2CCN2)nn1

conformer: shape, relative energy (kcal/mol)
- 1: C1-O2-C3-O4 -69°; O2-C3-O4-C5 -175°; C3-O4-C5-O6 1°; O4-C5-N7-C8 -177°; C8-C9-N10-S11 -79°, 0.00
- 2: C1-O2-C3-O4 69°; O2-C3-O4-C5 84°; C3-O4-C5-O6 7°; O4-C5-N7-C8 -174°; C8-C9-N10-S11 -39°, 0.75
- 3: C1-O2-C3-O4 -69°; O2-C3-O4-C5 -83°; C3-O4-C5-O6 -9°; O4-C5-N7-C8 179°; C8-C9-N10-S11 -39°, 0.78
- 4: C1-O2-C3-O4 -68°; O2-C3-O4-C5 -174°; C3-O4-C5-O6 3°; O4-C5-N7-C8 -177°; C8-C9-N10-S11 -30°, 1.64
- 5: C1-O2-C3-O4 69°; O2-C3-O4-C5 -180°; C3-O4-C5-O6 -2°; O4-C5-N7-C8 178°; C8-C9-N10-S11 -33°, 1.74

COCO[C@H](CO)[P@](C)OB(O)c1[nH]ncc1O

- 1: C1-O2-C3-O4 71°; O2-C3-O4-C5 68°; C3-O4-C5-C6 -100°; O4-C5-C6-O7 -64°; C5-C6-O7-H27 46°; hydrogen bond O12-H···O7 1.84 Å; hydrogen bond O18-H···O12 2.10 Å, 0.00
- 2: C1-O2-C3-O4 -69°; O2-C3-O4-C5 -73°; C3-O4-C5-C6 -172°; O4-C5-C6-O7 -63°; C5-C6-O7-H27 51°; hydrogen bond O12-H···O7 1.84 Å, 4.84
- 3: C1-O2-C3-O4 -71°; O2-C3-O4-C5 -70°; C3-O4-C5-C6 -96°; O4-C5-C6-O7 -168°; C5-C6-O7-H27 -67°; hydrogen bond O18-H···O12 2.14 Å, 5.03
- 4: C1-O2-C3-O4 -70°; O2-C3-O4-C5 148°; C3-O4-C5-C6 -157°; O4-C5-C6-O7 57°; C5-C6-O7-H27 -53°, 6.12

COCO[C@](F)(Nc1cnn[nH]1)n1nnc(C#N)n1

- 1: C1-O2-C3-O4 -68°; O2-C3-O4-C5 -114°; C3-O4-C5-F6 178°; O4-C5-N7-C8 67°; C5-N7-C8-C9 100°; hydrogen bond N12-H···O2 1.96 Å, 0.00
- 2: C1-O2-C3-O4 -68°; O2-C3-O4-C5 -83°; C3-O4-C5-F6 -69°; O4-C5-N7-C8 -24°; C5-N7-C8-C9 109°; hydrogen bond N12-H···N19 2.27 Å, 1.36
- 3: C1-O2-C3-O4 74°; O2-C3-O4-C5 74°; C3-O4-C5-F6 174°; O4-C5-N7-C8 59°; C5-N7-C8-C9 180°, 2.02
- 4: C1-O2-C3-O4 -68°; O2-C3-O4-C5 -81°; C3-O4-C5-F6 -63°; O4-C5-N7-C8 -175°; C5-N7-C8-C9 -19°, 2.45
- 5: C1-O2-C3-O4 70°; O2-C3-O4-C5 91°; C3-O4-C5-F6 -33°; O4-C5-N7-C8 171°; C5-N7-C8-C9 -79°, 3.08

COCO[C@]1(C(C)=O)CC[C@H]1CN

- 1: C1-O2-C3-O4 -179°; O2-C3-O4-C5 68°; C3-O4-C5-C6 -82°; O4-C5-C6-C7 -37°; C10-C11-C12-N13 165°, 0.00
- 2: C1-O2-C3-O4 -73°; O2-C3-O4-C5 -65°; C3-O4-C5-C6 76°; O4-C5-C6-C7 -130°; C10-C11-C12-N13 179°; hydrogen bond N13-H···O8 2.29 Å, 0.23
- 3: C1-O2-C3-O4 -73°; O2-C3-O4-C5 -65°; C3-O4-C5-C6 77°; O4-C5-C6-C7 -133°; C10-C11-C12-N13 41°, 1.12
- 4: C1-O2-C3-O4 167°; O2-C3-O4-C5 -65°; C3-O4-C5-C6 77°; O4-C5-C6-C7 37°; C10-C11-C12-N13 -180°, 1.37
- 5: C1-O2-C3-O4 -171°; O2-C3-O4-C5 66°; C3-O4-C5-C6 -82°; O4-C5-C6-C7 -33°; C10-C11-C12-N13 -164°, 1.78

COCO[C@]1(Cl)[C@H](C(=O)OC)C[C@@H](F)[C@@H]1F

- 1: C1-O2-C3-O4 -72°; O2-C3-O4-C5 142°; C3-O4-C5-Cl6 -57°; C5-C7-C8-O9 -118°; C7-C8-O10-C11 -179°, 0.00
- 2: C1-O2-C3-O4 -71°; O2-C3-O4-C5 146°; C3-O4-C5-Cl6 -69°; C5-C7-C8-O9 -83°; C7-C8-O10-C11 -176°, 0.06
- 3: C1-O2-C3-O4 63°; O2-C3-O4-C5 79°; C3-O4-C5-Cl6 -71°; C5-C7-C8-O9 -87°; C7-C8-O10-C11 -177°, 0.67
- 4: C1-O2-C3-O4 69°; O2-C3-O4-C5 86°; C3-O4-C5-Cl6 71°; C5-C7-C8-O9 -37°; C7-C8-O10-C11 177°, 0.72
- 5: C1-O2-C3-O4 67°; O2-C3-O4-C5 154°; C3-O4-C5-Cl6 59°; C5-C7-C8-O9 -95°; C7-C8-O10-C11 -173°, 1.23

COCO[C@]1(F)CCCC[C@@H]1C=O

- 1: C1-O2-C3-O4 70°; O2-C3-O4-C5 92°; C3-O4-C5-F6 63°; C10-C11-C12-O13 97°; O4 on C5 axial; F6 on C5 equatorial; C12 on C11 equatorial, 0.00
- 2: C1-O2-C3-O4 -67°; O2-C3-O4-C5 -96°; C3-O4-C5-F6 47°; C10-C11-C12-O13 13°; O4 on C5 axial; F6 on C5 equatorial; C12 on C11 equatorial, 1.40
- 3: C1-O2-C3-O4 176°; O2-C3-O4-C5 91°; C3-O4-C5-F6 64°; C10-C11-C12-O13 15°; O4 on C5 axial; F6 on C5 equatorial; C12 on C11 equatorial, 1.58
- 4: C1-O2-C3-O4 -66°; O2-C3-O4-C5 -159°; C3-O4-C5-F6 66°; C10-C11-C12-O13 13°; O4 on C5 axial; F6 on C5 equatorial; C12 on C11 equatorial, 1.76
- 5: C1-O2-C3-O4 178°; O2-C3-O4-C5 -98°; C3-O4-C5-F6 44°; C10-C11-C12-O13 24°; O4 on C5 axial; F6 on C5 equatorial; C12 on C11 equatorial, 4.38